Distorted molecules, calculated forces (eV/Å, ±0.009) and positions (Å). Atoms in the order of the SMILES, hydrogens last

# CC(C)CC(=O)/C=C\C1CC1

Energy above the relaxed shape: 0.348 eV

Forces:
C1 0.179 -0.665 -0.683
C2 0.217 0.996 -0.314
C3 0.750 0.460 1.928
C4 -2.187 0.969 -0.690
C5 1.421 -1.981 1.624
O6 -1.460 0.766 -1.250
C7 0.860 -0.461 0.558
C8 1.336 0.963 1.049
C9 -1.415 -0.374 -1.114
C10 0.996 0.503 0.055
C11 0.845 -0.078 0.952
H12 0.053 -0.171 0.219
H13 -0.180 0.150 -0.186
H14 0.694 0.264 0.308
H15 -0.083 -0.266 0.465
H16 -0.695 -0.541 -0.015
H17 -0.425 0.156 -1.697
H18 0.238 -0.199 -0.189
H19 0.381 0.140 0.791
H20 0.761 -0.444 -0.387
H21 -0.424 0.194 -0.317
H22 -1.225 -0.657 -0.676
H23 0.665 0.094 0.265
H24 -0.560 0.018 -0.087
H25 0.065 0.012 0.156
H26 -0.397 0.055 -0.771
H27 -0.413 0.098 0.007

Positions:
C1 2.536 1.638 -0.913
C2 1.423 2.277 -0.148
C3 1.376 3.774 -0.464
C4 0.119 1.643 -0.496
C5 -0.130 0.278 0.012
O6 0.682 -0.246 0.812
C7 -1.353 -0.426 -0.461
C8 -1.728 -1.677 -0.097
C9 -1.105 -2.588 0.890
C10 -1.282 -4.101 0.595
C11 -2.062 -3.467 1.681
H12 2.588 0.569 -0.746
H13 2.407 1.764 -1.986
H14 3.483 2.072 -0.678
H15 1.622 2.181 0.906
H16 2.345 4.285 -0.231
H17 1.204 3.959 -1.478
H18 0.594 4.288 0.119
H19 -0.091 1.632 -1.602
H20 -0.743 2.252 -0.080
H21 -1.930 0.106 -1.184
H22 -2.634 -2.011 -0.502
H23 -0.228 -2.250 1.373
H24 -0.389 -4.680 0.843
H25 -1.779 -4.358 -0.333
H26 -1.742 -3.654 2.723
H27 -3.111 -3.334 1.530

# C=CCCC(=O)C(=O)CC

Energy above the relaxed shape: 0.980 eV

Forces:
C1 0.010 0.022 -0.022
C2 -0.003 -0.025 -0.017
C3 -0.013 -0.010 0.013
C4 0.028 -0.011 0.001
C5 -0.009 -0.043 -0.044
O6 0.011 0.056 -0.022
C7 -0.400 -0.018 0.020
O8 0.052 -0.067 0.023
C9 -3.329 -0.753 0.486
C10 -0.307 -0.070 0.043
H11 -0.007 0.005 0.024
H12 -0.003 -0.016 -0.007
H13 0.005 0.014 0.012
H14 0.004 0.009 0.003
H15 0.005 0.003 -0.007
H16 -0.018 0.002 -0.002
H17 0.000 0.005 0.012
H18 -0.326 -0.083 0.038
H19 4.279 0.913 -0.491
H20 0.010 0.054 -0.060
H21 0.006 0.009 -0.003
H22 0.008 0.006 0.001

Positions:
C1 0.186 3.007 -2.685
C2 -0.436 2.032 -2.024
C3 -0.998 2.184 -0.644
C4 -0.262 1.333 0.385
C5 -0.478 -0.143 0.202
O6 -1.253 -0.626 -0.594
C7 0.337 -1.076 1.116
O8 1.078 -0.592 1.942
C9 0.147 -2.551 0.914
C10 1.000 -3.384 1.851
H11 0.584 2.850 -3.678
H12 0.307 3.991 -2.250
H13 -0.548 1.058 -2.488
H14 -0.938 3.230 -0.344
H15 -2.052 1.899 -0.644
H16 0.813 1.525 0.372
H17 -0.583 1.574 1.402
H18 0.357 -2.768 -0.135
H19 -1.238 -2.826 1.066
H20 2.056 -3.166 1.711
H21 0.839 -4.444 1.670
H22 0.759 -3.170 2.890